Calculated vibrations (isolated molecules, harmonic)

CN(C)c1cncc(C(C)(C)C)c1, C11H18N2:

Harmonic vibrations (cm^-1): 39, 53, 111, 142, 148, 182, 212, 232, 269, 282, 288, 319, 325, 336, 341, 388, 414, 446, 495, 510, 544, 561, 640, 682, 729, 813, 878, 894, 901, 936, 946, 956, 962, 998, 1032, 1051, 1054, 1085, 1132, 1147, 1160, 1186, 1225, 1238, 1246, 1270, 1301, 1309, 1363, 1385, 1399, 1403, 1430, 1449, 1476, 1481, 1487, 1490, 1490, 1496, 1500, 1510, 1513, 1514, 1518, 1527, 1536, 1609, 1640, 2980, 2987, 3028, 3029, 3034, 3088, 3095, 3104, 3105, 3111, 3112, 3115, 3116, 3135, 3143, 3197, 3204, 3210
Zero-point energy: 720 kJ/mol
Entropy at 298.15 K (vibrations below 60 cm^-1 counted as 60): 479.3 J/(mol K)
Rotational constants (GHz): 1.455, 0.501, 0.409

C(=N/[C@@H]1CCCCC[C@@H]2C[C@@H]21)/c1ccncn1, C14H19N3:

Harmonic vibrations (cm^-1): 32, 63, 68, 99, 146, 173, 181, 206, 236, 262, 293, 304, 370, 372, 381, 417, 436, 472, 499, 532, 617, 657, 662, 700, 739, 768, 789, 794, 818, 848, 856, 873, 880, 900, 933, 951, 976, 989, 1006, 1014, 1022, 1027, 1040, 1049, 1062, 1071, 1102, 1111, 1138, 1146, 1153, 1174, 1185, 1195, 1211, 1218, 1259, 1271, 1278, 1290, 1320, 1323, 1342, 1362, 1372, 1383, 1389, 1396, 1401, 1403, 1420, 1425, 1442, 1482, 1490, 1494, 1498, 1501, 1509, 1512, 1596, 1623, 1693, 2992, 3018, 3020, 3030, 3036, 3040, 3058, 3064, 3076, 3084, 3100, 3114, 3125, 3130, 3138, 3179, 3192, 3220, 3222
Zero-point energy: 823 kJ/mol
Entropy at 298.15 K (vibrations below 60 cm^-1 counted as 60): 500.7 J/(mol K)
Rotational constants (GHz): 1.167, 0.252, 0.235

C(=N/[C@@H]1CCCCC[C@H]2C[C@@H]21)/c1ccncn1, C14H19N3:

Harmonic vibrations (cm^-1): 31, 58, 70, 103, 114, 148, 193, 229, 255, 267, 286, 311, 344, 372, 379, 406, 428, 471, 500, 536, 608, 652, 668, 706, 754, 778, 785, 797, 815, 849, 853, 881, 886, 903, 932, 947, 953, 990, 1003, 1006, 1014, 1024, 1028, 1044, 1063, 1075, 1103, 1126, 1138, 1141, 1160, 1171, 1186, 1196, 1213, 1219, 1250, 1260, 1278, 1284, 1318, 1325, 1343, 1347, 1369, 1377, 1381, 1391, 1400, 1404, 1417, 1420, 1448, 1483, 1486, 1490, 1499, 1501, 1513, 1518, 1596, 1623, 1694, 3002, 3011, 3023, 3026, 3030, 3045, 3050, 3062, 3073, 3076, 3116, 3117, 3125, 3138, 3180, 3193, 3193, 3217, 3219
Zero-point energy: 822 kJ/mol
Entropy at 298.15 K (vibrations below 60 cm^-1 counted as 60): 502.8 J/(mol K)
Rotational constants (GHz): 1.191, 0.243, 0.224

C(=N/[C@@H]1CCCCC[C@H]2C[C@H]21)/c1ccncn1, C14H19N3:

Harmonic vibrations (cm^-1): 23, 37, 59, 97, 136, 168, 178, 216, 235, 242, 307, 324, 346, 371, 377, 417, 455, 468, 500, 532, 546, 592, 663, 710, 747, 773, 789, 799, 836, 848, 866, 866, 884, 910, 940, 948, 984, 986, 996, 1006, 1021, 1026, 1038, 1059, 1065, 1068, 1096, 1108, 1130, 1141, 1144, 1182, 1185, 1197, 1214, 1223, 1246, 1261, 1276, 1290, 1319, 1321, 1330, 1333, 1349, 1376, 1385, 1395, 1397, 1400, 1420, 1424, 1451, 1490, 1491, 1494, 1499, 1501, 1506, 1513, 1595, 1623, 1692, 3010, 3021, 3023, 3029, 3037, 3042, 3058, 3067, 3071, 3080, 3084, 3117, 3129, 3135, 3161, 3180, 3193, 3214, 3225
Zero-point energy: 821 kJ/mol
Entropy at 298.15 K (vibrations below 60 cm^-1 counted as 60): 504.2 J/(mol K)
Rotational constants (GHz): 0.804, 0.287, 0.275

C(=N\[C@@H]1CCCCC[C@@H]2C[C@H]21)/c1ccncn1, C14H19N3:

Harmonic vibrations (cm^-1): 23, 45, 50, 97, 104, 134, 189, 224, 244, 268, 289, 294, 351, 359, 370, 379, 405, 468, 483, 527, 557, 579, 658, 700, 730, 770, 788, 813, 836, 858, 864, 893, 897, 920, 936, 975, 984, 988, 1005, 1006, 1023, 1026, 1041, 1058, 1073, 1083, 1089, 1115, 1137, 1143, 1157, 1179, 1183, 1213, 1222, 1225, 1246, 1259, 1281, 1285, 1311, 1318, 1328, 1336, 1353, 1362, 1378, 1383, 1400, 1407, 1412, 1422, 1457, 1485, 1489, 1492, 1502, 1504, 1511, 1519, 1599, 1628, 1699, 2951, 3014, 3026, 3032, 3034, 3043, 3050, 3052, 3065, 3078, 3080, 3085, 3133, 3149, 3169, 3181, 3192, 3224, 3226
Zero-point energy: 821 kJ/mol
Entropy at 298.15 K (vibrations below 60 cm^-1 counted as 60): 510.8 J/(mol K)
Rotational constants (GHz): 1.297, 0.184, 0.177

Cc1nncc(N(OC(F)(F)F)B(O)OCN)n1, C6H9BF3N5O3:

Harmonic vibrations (cm^-1): 39, 41, 56, 64, 76, 107, 110, 127, 133, 178, 191, 225, 253, 265, 295, 359, 377, 416, 441, 448, 465, 486, 531, 558, 558, 592, 622, 634, 641, 676, 696, 742, 792, 826, 867, 898, 908, 932, 946, 992, 1021, 1056, 1070, 1080, 1100, 1139, 1184, 1223, 1234, 1248, 1277, 1315, 1347, 1376, 1383, 1401, 1408, 1431, 1461, 1491, 1494, 1500, 1530, 1583, 1596, 1665, 3051, 3092, 3120, 3148, 3170, 3242, 3530, 3621, 3873
Zero-point energy: 497 kJ/mol
Entropy at 298.15 K (vibrations below 60 cm^-1 counted as 60): 559.2 J/(mol K)
Rotational constants (GHz): 0.569, 0.345, 0.248